**Calculated enthalpies of isomers (gas phase, 298.15 K)**

**C14H16FN3O3S (±0.3 kcal/mol)**

| isomer | ΔH relative to the lowest isomer listed (kcal/mol) |
| --- | --- |
| C#C[C@@H]1C[C@](C)(SC)[C@@H]([N+](=O)[O-])[C@@H]1Oc1ccc(F)c(N)n1 | 0.0 |
| C#C[C@@H]1C[C@@](C)(SC)[C@@H]([N+](=O)[O-])[C@@H]1Oc1ccc(F)c(N)n1 | 1.2 |
| C#C[C@@H]1C[C@@](C)(SC)[C@@H]([N+](=O)[O-])[C@H]1Oc1ccc(F)c(N)n1 | 1.9 |
| C#C[C@@H]1C[C@@](C)(SC)[C@H]([N+](=O)[O-])[C@@H]1Oc1ccc(F)c(N)n1 | 2.9 |

**C7H14N2OSSi (±0.5 kcal/mol)**

| isomer | ΔH relative to the lowest isomer listed (kcal/mol) |
| --- | --- |
| C[Si](C)(C)c1sc(CO)nc1N | 0.0 |
| C[S@@](=O)c1cc([Si](C)(C)C)[nH]n1 | 33.0 |
| C[S@@](=O)c1cc([Si](C)(C)C)n[nH]1 | 34.7 |

**C14H19N3O (±0.8 kcal/mol)**

| isomer | ΔH relative to the lowest isomer listed (kcal/mol) |
| --- | --- |
| O=C(N[C@@]12CCCN[C@H]1CCC2)c1ccccn1 | 0.0 |
| CCc1c(C#N)ccc2c1OCN2C(C)(C)CN | 27.0 |
| C(=C/[C@@H]1OCC[C@@H]2NCCC[C@H]21)/c1ccnnc1 | 58.9 |
| c1cc2c(nn1)NC[C@@H]2O[C@@H]1CCC[C@H]2CC[C@H]21 | 61.7 |
| C#C[C@@]1([C@H](C)c2cnccn2)CCC[C@H](NO)C1 | 90.0 |

**C4H7N (±0.15 kcal/mol)**

| isomer | ΔH relative to the lowest isomer listed (kcal/mol) |
| --- | --- |
| C=C/C=C/N | 0.0 |
| C=C/C=C\N | 0.5 |